Distorted molecules, calculated positions (bohr) and forces (hartree/bohr, ±0.00018). Atoms in the order of the SMILES, hydrogens last

## C=C[C@@H](S/C=C\NC(C)=O)C(C)(C)C

Energy above the relaxed shape: 0.0855 hartree

33
positions, forces
C 0.064 -0.527 -4.360 -0.0629 0.0415 0.0953
C 0.339 0.821 -2.133 0.0035 -0.0351 -0.0568
C -1.735 1.293 -0.388 -0.0082 0.0204 0.0182
S -1.496 -0.708 2.420 0.0091 0.0042 0.0080
C -2.218 -3.596 1.066 -0.0172 -0.0168 -0.0004
C -0.590 -5.469 0.570 0.0716 0.1023 0.0317
N 2.101 -4.961 0.827 -0.0541 -0.1401 -0.0598
C 3.884 -6.971 0.289 -0.0659 0.0706 0.0299
C 6.413 -6.162 0.992 0.0247 -0.0958 -0.0384
O 3.080 -8.921 -0.473 0.0072 -0.0335 -0.0147
C -1.953 4.065 0.446 0.0039 0.0435 0.0118
C -4.424 4.627 1.903 0.0196 -0.0183 0.0405
C 0.471 5.076 2.035 -0.0957 -0.0692 0.0600
C -2.225 5.819 -1.864 0.0712 0.0034 -0.0102
H -1.775 -1.259 -4.836 -0.0016 -0.0008 -0.0035
H 1.544 -0.921 -5.413 0.0680 -0.0177 -0.0521
H 2.214 1.445 -1.650 0.0036 0.0034 0.0045
H -3.548 0.860 -1.187 -0.0084 -0.0073 -0.0105
H -4.197 -3.986 0.749 -0.0024 0.0007 -0.0010
H -1.066 -7.040 -0.317 -0.0189 -0.0731 -0.0323
H 2.513 -3.467 1.596 0.0309 0.0926 0.0470
H 6.763 -6.700 2.875 0.0077 -0.0050 0.0229
H 7.600 -7.335 -0.340 -0.0003 0.0140 0.0206
H 6.730 -4.341 0.650 0.0112 0.0753 -0.0096
H -4.534 6.639 2.411 -0.0003 -0.0066 -0.0045
H -4.457 3.527 3.711 0.0009 0.0105 -0.0109
H -6.113 4.037 0.948 -0.0061 0.0004 -0.0131
H 0.579 3.879 3.941 -0.0073 0.0270 -0.0349
H 0.188 6.961 2.535 0.0012 0.0313 0.0035
H 2.100 4.613 1.227 0.0690 -0.0071 -0.0436
H -2.450 7.848 -1.327 0.0032 -0.0186 -0.0036
H -3.613 5.282 -3.154 -0.0341 -0.0099 -0.0144
H -0.435 5.556 -3.103 -0.0230 0.0136 0.0206

## COc1ccc(/C=C/C=C\C2CC2)cc1

Energy above the relaxed shape: 0.0227 hartree

31
positions, forces
C -1.570 10.841 -2.712 -0.0446 0.0158 0.0177
O -2.729 8.440 -2.887 -0.0086 0.0009 -0.0057
C -1.462 6.469 -1.936 0.0391 -0.0228 0.0071
C 0.984 6.615 -0.830 -0.0166 0.0218 -0.0109
C 2.260 4.510 -0.014 -0.0454 -0.0413 -0.0107
C 1.077 2.014 -0.231 0.0241 0.0509 0.0201
C 2.468 -0.062 0.895 -0.0272 -0.0382 -0.0239
C 1.676 -2.577 0.695 0.0178 0.0665 0.0126
C 3.150 -4.498 1.750 0.0038 -0.0480 0.0018
C 2.506 -7.002 1.685 0.0290 0.0046 0.0183
C 0.149 -8.079 0.712 -0.0017 0.0025 0.0048
C -2.329 -7.157 1.666 -0.0239 0.0267 0.0009
C -1.470 -9.708 2.389 -0.0022 -0.0118 -0.0202
C -1.364 1.950 -1.256 0.0342 -0.0137 0.0018
C -2.473 4.043 -2.228 -0.0194 0.0338 0.0003
H -2.991 12.171 -3.589 0.0188 -0.0135 0.0116
H 0.140 10.910 -3.729 0.0226 0.0010 -0.0103
H -1.326 11.310 -0.674 0.0025 0.0019 -0.0154
H 1.873 8.450 -0.657 0.0006 -0.0017 0.0017
H 4.003 4.766 0.909 0.0206 -0.0027 0.0072
H 4.277 0.446 1.700 0.0009 -0.0055 0.0029
H -0.110 -3.010 -0.123 -0.0086 -0.0028 -0.0066
H 4.959 -4.014 2.559 0.0015 0.0023 0.0017
H 3.885 -8.354 2.518 -0.0106 0.0102 -0.0075
H 0.171 -8.644 -1.217 0.0007 -0.0035 -0.0136
H -3.897 -6.972 0.315 0.0087 -0.0018 0.0083
H -2.318 -5.684 3.142 0.0013 -0.0099 -0.0107
H -2.366 -11.312 1.482 0.0009 0.0013 0.0043
H -0.829 -9.979 4.248 0.0056 -0.0042 0.0204
H -2.203 0.148 -1.478 -0.0128 -0.0130 -0.0015
H -4.297 3.989 -3.078 -0.0109 -0.0057 -0.0060

## C[SiH2]COc1ccccc1

Energy above the relaxed shape: 0.0566 hartree

22
positions, forces
C 0.789 3.078 -6.145 -0.0505 -0.0121 0.0136
Si 1.898 -0.202 -5.540 0.0267 0.0466 0.0196
C 2.026 -0.624 -2.025 0.0124 0.0037 -0.0059
O -0.375 -0.439 -1.026 -0.0524 0.0244 0.0193
C -0.724 -0.471 1.570 -0.0195 -0.0272 -0.0275
C 1.161 -1.086 3.145 -0.0032 0.0096 0.0494
C 0.463 -1.152 5.792 0.0922 -0.0197 0.0013
C -1.822 -0.910 6.758 -0.0620 0.0057 -0.0415
C -3.839 -0.542 4.918 -0.0422 0.0172 0.0861
C -3.303 -0.389 2.534 0.0105 0.0363 -0.1452
H 0.523 3.295 -8.162 0.0026 0.0082 -0.0041
H -1.254 3.267 -5.249 0.0428 -0.0022 -0.0157
H 2.016 4.473 -5.331 0.0041 0.0087 0.0002
H 0.264 -1.864 -6.639 -0.0319 -0.0357 -0.0194
H 4.443 -0.572 -6.620 0.0022 -0.0019 0.0021
H 2.547 -2.524 -1.750 0.0232 -0.0274 0.0090
H 3.371 0.658 -1.108 0.0005 -0.0019 -0.0017
H 3.096 -1.352 2.602 0.0026 -0.0005 -0.0011
H 2.089 -1.541 7.127 -0.0209 0.0051 -0.0159
H -2.278 -1.126 8.660 -0.0019 0.0001 0.0288
H -5.884 0.008 5.434 0.0365 -0.0187 0.0002
H -4.729 0.197 0.851 0.0285 -0.0185 0.0485

## N[C@@](O)(C=O)CCC(=O)O

Energy above the relaxed shape: 0.4043 hartree

19
positions, forces
N 3.455 -1.059 -0.954 -0.0765 0.0236 0.0367
C 0.445 -1.720 -1.198 0.1056 -0.0247 0.0124
O -0.480 -1.019 -3.357 0.0382 0.2988 0.0554
C 0.854 -4.477 -1.414 -0.0332 -0.1522 0.0597
O 0.201 -6.225 -3.037 0.0301 0.1050 0.0473
C -0.841 -0.808 1.080 0.0330 -0.0032 0.1141
C -2.007 1.904 1.359 -0.3081 -0.4069 -0.0839
C -0.595 3.572 1.285 0.3258 0.4552 0.1027
O 1.786 4.031 1.805 -0.0899 -0.0426 -0.0511
O -2.255 5.835 1.897 0.0896 0.0650 -0.0033
H 2.937 0.799 -0.203 0.0480 -0.0286 -0.0319
H 4.249 -1.425 -2.672 -0.0047 0.0246 0.0023
H -0.889 -2.337 -3.939 -0.0949 -0.2624 -0.1511
H 1.406 -5.417 0.677 -0.0024 0.0281 -0.0536
H -2.402 -1.969 1.625 -0.0074 -0.0169 -0.0033
H 0.739 -1.110 2.939 -0.0457 0.0088 -0.0552
H -3.826 1.838 2.704 0.0474 0.0093 -0.0349
H -2.859 1.852 -1.019 0.0095 0.0105 0.0600
H -0.743 7.715 2.328 -0.0643 -0.0914 -0.0224

## O=C(/C=C\[C@@H](O)C(=O)O)CCO

Energy above the relaxed shape: 0.1671 hartree

22
positions, forces
O -2.598 -1.013 0.249 0.1013 0.0006 0.0068
C -0.139 -1.311 0.799 -0.1346 0.0234 -0.0100
C 1.798 0.461 0.217 -0.0198 -0.0068 0.0070
C 1.748 2.928 0.115 -0.1349 -0.0435 -0.0034
C -0.792 4.140 -0.040 0.0999 0.1131 0.0794
O -0.108 7.052 1.030 -0.0361 -0.0297 -0.0486
C -1.855 4.451 -2.374 -0.0182 0.1651 -0.1817
O -1.775 6.682 -3.815 0.0024 -0.1110 0.0947
O -2.921 2.643 -3.536 -0.0159 -0.0265 -0.0120
C 0.351 -3.519 2.321 0.0185 -0.0515 0.0876
C 0.459 -5.833 0.735 -0.0188 -0.0045 -0.0694
O 2.595 -5.364 -0.972 -0.0172 0.0090 0.0156
H 3.535 -0.268 0.163 0.0673 -0.0372 -0.0013
H 3.249 3.820 -0.339 0.1003 0.0708 -0.0236
H -1.987 3.407 1.254 -0.0418 -0.0241 0.0427
H -0.837 8.219 -0.376 0.0189 -0.0386 0.0305
H -2.966 1.236 -2.402 -0.0048 -0.0271 0.0119
H 2.138 -3.473 3.646 -0.0278 0.0063 -0.0340
H -1.202 -4.015 3.761 0.0147 0.0218 -0.0239
H 0.908 -7.600 1.613 -0.0068 -0.0051 0.0175
H -1.552 -6.056 -0.437 0.0531 0.0066 0.0289
H 2.426 -6.458 -2.366 0.0003 -0.0113 -0.0146

## CC(C)CSCC1CC1

Energy above the relaxed shape: 0.0348 hartree

25
positions, forces
C 2.729 -3.958 -2.501 -0.0026 0.0007 -0.0042
C 0.719 -1.927 -2.182 0.0233 0.0214 0.0207
C -0.883 -1.505 -4.389 -0.0578 -0.1283 -0.0182
C 1.885 0.687 -1.829 0.0117 0.0040 0.0132
S 3.764 1.110 0.992 0.0021 0.0020 0.0017
C 1.374 0.950 3.437 0.0001 0.0005 -0.0004
C -0.600 2.986 3.297 -0.0003 -0.0012 0.0002
C -3.016 2.647 4.755 0.0002 0.0001 -0.0003
C -3.036 2.508 1.918 0.0000 0.0010 -0.0001
H 1.867 -5.818 -2.690 -0.0006 -0.0002 -0.0003
H 3.839 -3.597 -4.203 0.0002 -0.0002 0.0000
H 4.015 -3.990 -0.896 -0.0008 0.0009 0.0003
H -0.397 -2.372 -0.500 -0.0025 0.0004 -0.0034
H -0.020 -1.398 -6.165 0.0196 0.0160 -0.0225
H -1.947 -3.709 -4.736 0.0250 0.0548 0.0064
H -2.551 -0.469 -4.201 -0.0172 0.0297 0.0059
H 3.189 1.077 -3.381 -0.0003 -0.0005 0.0002
H 0.430 2.144 -1.870 0.0002 -0.0006 0.0005
H 0.485 -0.911 3.436 -0.0004 -0.0002 0.0000
H 2.453 1.106 5.185 -0.0001 0.0000 0.0002
H 0.140 4.886 3.194 0.0003 0.0006 -0.0001
H -3.836 4.290 5.641 -0.0001 0.0000 0.0001
H -3.254 0.902 5.788 0.0001 0.0000 0.0000
H -3.292 0.669 1.069 -0.0001 -0.0004 0.0000
H -3.878 4.054 0.886 0.0000 -0.0004 0.0002

## OO[C@@H]1CCCO1

Energy above the relaxed shape: 0.1446 hartree

15
positions, forces
O -3.246 -1.675 -3.802 0.0118 -0.0435 -0.0957
O -0.859 -1.932 -2.576 -0.1100 -0.2584 -0.0559
C -0.341 0.122 -1.975 0.1238 0.2356 0.0883
C 2.240 -0.459 -0.570 0.0124 0.0516 0.0352
C 1.739 0.736 2.257 0.0664 -0.1631 0.0115
C -0.888 0.508 2.565 -0.0656 0.0002 -0.0298
O -1.834 1.101 0.126 -0.0325 0.0439 -0.0576
H -4.591 -1.093 -2.874 -0.0229 0.0198 0.0593
H -0.259 1.290 -3.889 -0.0042 0.0078 0.0525
H 2.572 -2.522 -0.430 0.0035 0.0176 -0.0071
H 3.766 0.768 -1.324 -0.0033 -0.0225 -0.0025
H 2.413 2.462 2.414 0.0326 0.0823 0.0074
H 2.770 -0.742 3.872 -0.0210 0.0474 -0.0453
H -1.785 1.830 3.804 -0.0031 0.0070 0.0112
H -1.792 -1.283 2.714 0.0121 -0.0258 0.0284